Calculated enthalpies of isomers (gas phase, 298.15 K, ±1.1 kJ/mol)

C14H24N2O3:

isomer,ΔH relative to the lowest isomer listed (kJ/mol)
CCC(=O)[C@@H]1C[C@@H](OC)CCN[C@]2(C(N)=O)CC[C@@H]12,0
CCC(=O)[C@@H]1C[C@H](OC)CCN[C@@]2(C(N)=O)CC[C@@H]12,6
CCC(=O)[C@@H]1C[C@@H](OC)CCN[C@]2(C(N)=O)CC[C@H]12,13
CCC(=O)[C@@H]1C[C@@H](OC)CCN[C@@]2(C(N)=O)CC[C@H]12,13

C11H9NO:

isomer,ΔH relative to the lowest isomer listed (kJ/mol)
N#Cc1ccc(C/C=C/C=O)cc1,0
N#Cc1ccc(C/C=C\C=O)cc1,11